Electron affinities of radicals (calculated, gas phase, 298.15 K, machine-learned potential, ±2 kJ/mol)

radical                                    anion                                       electron affinity (kJ/mol)
NC1CCC([N]O)C1                             NC1CCC([N-]O)C1                             42
NC1CCC(N[O])C1                             NC1CCC(N[O-])C1                             62
[NH]C1CCC(NO)C1                            [NH-]C1CCC(NO)C1                            92
CC(=O)C(O)(OB(O)c1cccnc1)c1ccc(C[NH])cn1   CC(=O)C(O)(OB(O)c1cccnc1)c1ccc(C[NH-])cn1   116
O=C(c1nn[nH]n1)N(B(O)O)C1(O)CCC[N]C1       O=C(c1nn[nH]n1)N(B(O)O)C1(O)CCC[N-]C1       134
N[C](Cl)C(=O)NCC(F)(F)F                    N[C-](Cl)C(=O)NCC(F)(F)F                    148
CS(=O)(=O)[C]1CCC(F)C1                     CS(=O)(=O)[C-]1CCC(F)C1                     179
C=CC1[CH]C(=O)N(C=C)C1                     C=CC1[CH-]C(=O)N(C=C)C1                     187
O=C1[CH]C(Cc2ccccc2)CN1S                   O=C1[CH-]C(Cc2ccccc2)CN1S                   190
O=C1CC(Cc2ccccc2)CN1[S]                    O=C1CC(Cc2ccccc2)CN1[S-]                    206
[CH2]S(=O)(=O)C1CCC(F)C1                   [CH2-]S(=O)(=O)C1CCC(F)C1                   232
[CH2]C(=O)C(O)(OB(O)c1cccnc1)c1ccc(CN)cn1  [CH2-]C(=O)C(O)(OB(O)c1cccnc1)c1ccc(CN)cn1  280
[CH2]C(=O)n1cnnn1                          [CH2-]C(=O)n1cnnn1                          288
[O]B(O)C1CCC=C1C=O                         O=CC1=CCCC1B([O-])O                         296
NC(Cl)C(=O)[N]CC(F)(F)F                    NC(Cl)C(=O)[N-]CC(F)(F)F                    358
CC(=O)C([O])(OB(O)c1cccnc1)c1ccc(CN)cn1    CC(=O)C([O-])(OB(O)c1cccnc1)c1ccc(CN)cn1    394
[O]B(O)N(C(=O)c1nn[nH]n1)C1(O)CCCNC1       O=C(c1nn[nH]n1)N(B([O-])O)C1(O)CCCNC1       400
CC(=O)C(O)(OB([O])c1cccnc1)c1ccc(CN)cn1    CC(=O)C(O)(OB([O-])c1cccnc1)c1ccc(CN)cn1    410